Computed heats of reaction (isolated molecules, 298.15 K, from a machine-learned potential, ±3 kJ/mol)

| reaction | heat of reaction (kJ/mol) | Gibbs energy of reaction (kJ/mol) | log10 K |
| --- | --- | --- | --- |
| CC + CSc1ccc(OC=O)[nH]1 = CSc1ccc(OC(C)=O)[nH]1 + C | -53.5 | -53.8 | 9.4 |
| CSc1cc(Cl)c(OC(C)=O)[nH]1 + Cl = CSc1ccc(OC(C)=O)[nH]1 + ClCl | 109.4 | 107.7 | -18.9 |
| CSc1[nH]c(OC(C)=O)cc1[N+](=O)[O-] + O = CSc1ccc(OC(C)=O)[nH]1 + O[N+](=O)[O-] | 121.7 | 113.3 | -19.8 |
| CC(=O)O + CSc1ccc(O)[nH]1 = CSc1ccc(OC(C)=O)[nH]1 + O | -10.2 | -3.7 | 0.6 |
| O=C1CC(Cl)([N+](=O)[O-])CCN1CO + Cl = O=C1CC([N+](=O)[O-])CCN1CO + ClCl | 108.0 | 104.7 | -18.3 |
| O=C1CC([N+](=O)[O-])CC(Cl)N1CO + Cl = O=C1CC([N+](=O)[O-])CCN1CO + ClCl | 128.2 | 127.1 | -22.3 |
| O=CN1CCC([N+](=O)[O-])CC1=O + [H][H] = O=C1CC([N+](=O)[O-])CCN1CO | -42.8 | -6.2 | 1.1 |
| NC1CCN(CO)C(=O)C1 + 2 O = O=C1CC([N+](=O)[O-])CCN1CO + 3 [H][H] | 438.6 | 425.6 | -74.6 |